Conformers of CCC[C@H](F)c1ccc(C)cc1, computed (isolated molecules, atoms numbered as in the SMILES, hydrogens last, ±0.4 kJ/mol):

conformer: shape, relative energy (kJ/mol)
1: C1-C2-C3-C4 178°; C2-C3-C4-F5 -175°; C3-C4-C6-C7 -102°, 0.0
2: C1-C2-C3-C4 -179°; C2-C3-C4-F5 -61°; C3-C4-C6-C7 -80°, 0.3
3: C1-C2-C3-C4 -61°; C2-C3-C4-F5 -56°; C3-C4-C6-C7 89°, 1.7
4: C1-C2-C3-C4 66°; C2-C3-C4-F5 -177°; C3-C4-C6-C7 -103°, 2.0
5: C1-C2-C3-C4 -67°; C2-C3-C4-F5 72°; C3-C4-C6-C7 108°, 5.1